## Enthalpies of isomers, calculated (isolated molecules, 298.15 K)

### C8H16N6O3S (±0.8 kcal/mol)

isomer: ΔH relative to the lowest isomer listed (kcal/mol)
CN(C)[C@@](N)(C(N)=O)c1cc(S(=O)(=O)CN)n[nH]1: 0.0
CN[C@@](N)(OC(C)C)c1nncc(S(N)(=O)=O)n1: 25.3
CO[C@@H]1[C@@H](S(=O)(=O)Nc2nnn[nH]2)[C@@]1(C)N(C)C: 57.7

### C16H21NO (±0.3 kcal/mol)

C=C[C@@H](OC/C=C/c1ccc(N)cc1)C1CCC1: 0.0
C=C[C@@H](OC/C=C\c1ccc(N)cc1)C1CCC1: 0.9

### C16H27NO (±0.3 kcal/mol)

C(=C/[C@@H]1CC[C@@H]2CCOC[C@H]21)/[C@@H]1CCCCNC1: 0.0
C(=C/[C@@H]1CC[C@H]2CCOC[C@@H]21)/[C@H]1CCCCNC1: 2.1
C(=C/[C@@H]1CC[C@@H]2CCOC[C@@H]21)/[C@H]1CCCCNC1: 2.8
C(=C/[C@@H]1CC[C@@H]2CCOC[C@@H]21)/[C@@H]1CCCCNC1: 3.3